A distorted molecule: computed positions (Å) and forces (eV/Å, ±0.009); atoms in the order of the SMILES, hydrogens last

## O=C(/C=C/[C@H](O)[N+](=O)[O-])CCO

Energy above the relaxed shape: 4.999 eV

{"atoms": ["O", "C", "C", "C", "C", "O", "N", "O", "O", "C", "C", "O", "H", "H", "H", "H", "H", "H", "H", "H", "H"],
 "positions": [[-2.269, 0.574, 1.007], [-1.115, 0.45, 0.593], [-0.81, -0.589, -0.369], [0.484, -0.838, -0.909], [0.929, -1.843, -1.635], [-0.009, -3.065, -1.675], [2.197, -2.461, -1.053], [3.124, -1.782, -1.408], [2.106, -3.399, -0.473], [-0.277, 1.771, 0.731], [-0.743, 2.75, 1.461], [-1.219, 2.379, 2.863], [-1.462, -1.27, -0.225], [1.113, 0.011, -0.861], [1.141, -1.555, -2.79], [0.095, -3.618, -0.927], [0.036, 2.125, -0.252], [0.727, 1.472, 1.229], [-0.239, 3.79, 1.493], [-1.867, 3.095, 0.925], [-1.993, 1.892, 2.723]],
 "forces": [[0.561, -1.385, 0.223], [-1.316, 4.645, -0.961], [7.682, 2.064, -0.353], [-6.055, 6.641, 4.883], [-0.676, -8.593, -5.82], [0.522, 3.468, -2.149], [-1.321, 8.333, -6.048], [2.741, 0.408, 0.382], [0.459, -8.19, 5.597], [6.69, -8.128, -3.177], [-9.082, 8.899, 4.963], [3.324, 1.72, -1.528], [-4.502, -5.114, -0.199], [0.946, 0.712, 0.202], [-0.333, -0.932, 2.763], [0.581, -0.361, 1.326], [-0.16, -0.166, -0.214], [-0.992, -0.029, -0.852], [-0.246, -2.212, 0.217], [2.791, -0.671, 1.231], [-1.614, -1.107, -0.487]]}